Distorted molecules: calculated positions (Å), relaxed positions (Å), forces (eV/Å, ±0.009) and work on the way back, half of force times distance (eV); atoms in the order of the SMILES, hydrogens last

Clc1ccc(/C=C\Br)cc1:

16
positions, relaxed positions, forces, work
Cl 2.80 -2.34 1.68 2.91 -2.31 1.64 0.13 0.38 -0.33 0.02
C 1.58 -1.30 0.96 1.62 -1.39 0.96 3.19 -1.18 0.10 0.12
C 1.85 -0.50 -0.09 1.88 -0.51 -0.08 1.13 1.99 -2.39 0.00
C 0.79 0.27 -0.68 0.85 0.24 -0.63 0.26 -2.32 2.56 0.11
C -0.51 0.12 -0.19 -0.46 0.10 -0.15 1.36 -2.58 2.73 0.11
C -1.63 0.77 -0.71 -1.61 0.84 -0.69 -1.15 3.23 -1.06 0.09
C -1.78 2.02 -1.21 -1.69 2.04 -1.26 3.69 -0.46 0.21 0.16
Br -0.21 3.25 -1.53 -0.28 3.26 -1.54 -1.36 -0.86 0.24 0.04
C -0.76 -0.83 0.97 -0.70 -0.82 0.88 4.96 3.18 -4.59 0.37
C 0.37 -1.44 1.47 0.33 -1.55 1.44 -5.81 -2.65 3.11 0.22
H 2.90 -0.42 -0.50 2.89 -0.40 -0.45 -1.50 -0.09 0.60 0.02
H 1.05 0.93 -1.44 1.06 0.91 -1.44 0.17 1.01 -1.43 -0.01
H -2.58 0.38 -0.53 -2.57 0.34 -0.57 -1.38 -1.10 0.19 0.01
H -2.61 2.47 -1.62 -2.64 2.45 -1.59 -1.73 0.64 -0.45 0.01
H -1.71 -0.88 1.31 -1.71 -0.94 1.25 -3.01 -0.61 1.36 -0.02
H 0.11 -2.25 2.23 0.14 -2.25 2.24 1.07 1.42 -0.86 0.01

Sum of the work: 1.25 eV. Energy above the relaxed shape: 1.34 eV

CO[C@H](CO)CN(C)C:

24
positions, relaxed positions, forces, work
C 1.93 0.87 -2.50 1.93 0.86 -2.53 0.03 0.06 -0.96 0.01
O 1.04 1.24 -1.49 1.04 1.25 -1.52 0.09 0.40 -0.13 0.00
C 0.40 0.14 -0.87 0.41 0.16 -0.86 0.24 1.03 0.57 0.01
C -0.77 -0.34 -1.69 -0.78 -0.35 -1.67 -0.10 -1.48 0.59 0.01
O -1.31 -1.55 -1.12 -1.31 -1.54 -1.13 -0.04 0.42 0.53 0.00
C -0.02 0.69 0.52 -0.02 0.70 0.49 0.02 0.64 -1.69 0.03
N -0.72 -0.30 1.28 -0.73 -0.27 1.31 -1.56 1.13 1.22 0.04
C 0.16 -1.24 1.85 0.19 -1.25 1.88 1.73 -1.90 0.85 0.05
C -1.44 0.36 2.38 -1.45 0.41 2.38 -1.08 1.42 -1.33 0.04
H 1.43 0.34 -3.33 1.43 0.32 -3.34 0.02 0.16 0.19 0.00
H 2.72 0.23 -2.15 2.72 0.22 -2.12 0.30 -0.36 0.40 0.01
H 2.42 1.76 -2.92 2.38 1.76 -2.93 -0.41 -0.06 0.31 0.01
H 1.13 -0.64 -0.73 1.13 -0.66 -0.74 0.27 -0.64 -0.04 0.01
H -0.47 -0.60 -2.70 -0.46 -0.58 -2.69 0.02 0.13 -0.08 0.00
H -1.54 0.40 -1.71 -1.53 0.44 -1.72 -0.45 0.75 -0.19 0.01
H -1.50 -1.33 -0.18 -1.47 -1.33 -0.19 0.27 -0.14 -0.92 0.01
H 0.87 1.10 1.00 0.86 1.10 1.02 0.01 -0.19 0.21 0.00
H -0.68 1.56 0.30 -0.69 1.55 0.30 0.13 -0.48 0.23 0.00
H 0.97 -0.79 2.48 0.96 -0.77 2.49 -0.40 0.13 -0.26 0.00
H -0.36 -1.96 2.52 -0.37 -1.95 2.50 0.13 0.46 -0.67 0.01
H 0.69 -1.80 1.07 0.67 -1.81 1.08 -0.36 0.10 0.35 0.00
H -2.01 -0.35 2.96 -1.98 -0.33 2.98 -0.08 -0.37 0.24 0.00
H -0.80 0.96 3.02 -0.77 0.97 3.04 0.52 -0.12 0.37 0.01
H -2.17 1.13 1.98 -2.17 1.10 1.96 0.70 -1.09 0.20 0.01

Sum of the work: 0.29 eV. Energy above the relaxed shape: 0.28 eV

CC(=O)C(=O)C(=O)Br:

11
positions, relaxed positions, forces, work
C -1.59 -0.82 0.57 -1.56 -0.75 0.57 -0.83 3.65 -5.43 0.12
C -0.13 -0.62 0.11 -0.10 -0.60 0.27 -4.49 1.89 0.93 0.03
O 0.66 -1.29 0.63 0.78 -1.34 0.62 4.47 -3.18 1.40 0.34
C 0.29 0.63 -0.55 0.30 0.61 -0.58 -1.80 1.71 -2.92 0.02
O -0.49 1.42 -1.10 -0.48 1.36 -1.11 0.86 -0.97 1.16 0.03
C 1.75 0.84 -0.79 1.81 0.79 -0.75 0.82 0.26 2.02 0.06
O 2.42 0.46 -1.66 2.46 0.43 -1.67 0.33 -0.68 -1.87 0.03
Br 2.61 1.75 0.69 2.52 1.80 0.75 -0.22 0.34 0.35 0.03
H -1.63 -1.68 1.07 -1.71 -1.66 1.13 -0.26 -3.00 1.78 0.03
H -1.78 0.07 1.19 -1.90 0.11 1.14 -0.48 -0.23 -0.18 0.03
H -2.32 -0.83 -0.42 -2.12 -0.76 -0.36 1.60 0.20 2.75 0.25

Sum of the work: 0.95 eV. Energy above the relaxed shape: 1.00 eV

O=[N+]([O-])/C=C/C=C\c1ccc(Cl)cc1:

22
positions, relaxed positions, forces, work
O -3.33 -0.05 -1.91 -3.38 0.11 -1.91 -3.01 0.29 -3.49 0.10
N -4.08 -0.31 -0.95 -3.98 -0.22 -0.90 5.08 1.29 0.20 0.32
O -5.23 -0.42 -0.66 -5.20 -0.34 -0.82 -1.36 0.05 -1.94 0.14
C -3.14 -0.39 0.06 -3.24 -0.51 0.31 -12.84 -3.44 7.81 1.82
C -1.97 -0.55 0.34 -1.90 -0.44 0.32 10.78 1.92 -4.11 0.52
C -1.21 -0.80 1.51 -1.13 -0.75 1.50 4.60 1.40 -0.38 0.22
C 0.16 -0.54 1.68 0.21 -0.62 1.61 -0.87 -2.17 -0.59 0.09
C 1.13 -0.14 0.58 1.14 -0.07 0.62 -5.62 1.50 4.22 0.11
C 2.31 -0.70 0.63 2.40 -0.66 0.48 3.63 1.64 -4.41 0.53
C 3.16 -0.19 -0.35 3.32 -0.19 -0.45 5.72 -2.87 -0.71 0.49
C 2.92 0.82 -1.29 2.98 0.90 -1.24 -0.85 4.22 0.02 0.14
Cl 4.19 1.67 -2.43 4.11 1.50 -2.40 -1.07 -1.85 1.29 0.22
C 1.82 1.72 -1.11 1.74 1.53 -1.11 3.10 -13.98 10.79 1.20
C 0.86 1.04 0.02 0.84 1.04 -0.18 -0.13 5.44 -6.01 0.60
H -3.81 -0.82 0.96 -3.88 -0.76 1.14 0.93 1.33 -1.08 -0.09
H -1.46 -0.17 -0.68 -1.40 -0.18 -0.61 0.45 -1.22 2.20 0.10
H -1.55 -1.16 2.39 -1.67 -1.15 2.34 -2.18 -1.17 2.25 0.07
H 0.72 -0.97 2.62 0.67 -0.98 2.53 -1.53 1.06 -1.62 0.11
H 2.47 -1.43 1.30 2.67 -1.50 1.10 1.28 -2.59 1.90 0.03
H 4.31 -0.72 -0.46 4.29 -0.65 -0.57 -3.38 1.58 0.37 0.07
H 1.45 2.32 -1.65 1.51 2.39 -1.72 -4.36 8.65 -7.20 0.42
H -0.15 1.57 0.04 -0.11 1.55 -0.04 1.64 -1.06 0.49 0.02

Sum of the work: 7.23 eV. Energy above the relaxed shape: 7.80 eV

C#CCC(=O)N(C)CC(C)(C)C:

29
positions, relaxed positions, forces, work
C 2.18 -1.32 3.07 2.20 -1.30 3.07 0.07 3.02 -1.55 0.03
C 2.19 -0.22 2.52 2.22 -0.21 2.55 0.17 -2.89 1.53 0.01
C 2.22 1.08 1.90 2.21 1.10 1.90 -1.00 1.57 0.20 0.02
C 0.95 1.32 1.02 0.97 1.31 1.03 0.90 0.14 0.80 0.01
O 0.11 2.13 1.37 0.12 2.10 1.38 -0.19 0.09 0.02 0.00
N 0.86 0.58 -0.10 0.88 0.57 -0.11 0.90 -0.88 -0.61 0.02
C 2.00 -0.18 -0.64 2.00 -0.19 -0.63 0.47 0.68 0.78 0.00
C -0.23 0.81 -1.01 -0.24 0.82 -1.00 -1.25 1.07 0.31 0.01
C -1.43 -0.15 -0.84 -1.42 -0.15 -0.85 0.33 -0.46 -0.27 0.00
C -2.46 0.25 -1.91 -2.46 0.25 -1.89 -0.78 -0.59 1.64 0.02
C -2.03 -0.02 0.60 -2.02 -0.04 0.55 -0.17 -1.28 -2.42 0.07
C -0.98 -1.61 -1.12 -0.98 -1.59 -1.10 0.67 0.87 0.03 0.01
H 2.20 -2.26 3.53 2.19 -2.25 3.54 -0.05 -0.70 0.36 0.00
H 3.10 1.25 1.32 3.12 1.22 1.31 0.43 -0.19 -0.29 0.01
H 2.21 1.89 2.67 2.18 1.88 2.65 -0.16 -0.76 -0.57 0.01
H 2.71 0.47 -1.18 2.72 0.45 -1.15 -0.27 -0.12 0.23 0.00
H 1.65 -0.91 -1.33 1.62 -0.92 -1.34 -0.41 -0.43 -0.43 0.01
H 2.53 -0.72 0.15 2.51 -0.74 0.16 -0.18 0.22 -0.17 0.00
H -0.61 1.83 -0.80 -0.60 1.84 -0.81 0.30 -0.60 -0.23 0.00
H 0.15 0.79 -2.03 0.13 0.78 -2.03 0.00 -0.14 -0.09 0.00
H -2.77 1.27 -1.75 -2.80 1.27 -1.74 -0.24 0.37 0.03 0.00
H -2.06 0.18 -2.89 -2.06 0.17 -2.90 0.47 -0.19 -1.13 0.01
H -3.34 -0.41 -1.82 -3.34 -0.41 -1.83 0.40 0.43 -0.20 0.00
H -1.27 -0.32 1.27 -1.30 -0.32 1.31 0.53 -0.09 0.96 0.01
H -2.34 0.98 0.74 -2.35 0.97 0.76 -0.33 0.71 0.48 0.00
H -2.87 -0.74 0.65 -2.88 -0.72 0.64 0.26 0.50 0.22 0.00
H -0.23 -1.89 -0.37 -0.25 -1.91 -0.35 -0.18 -0.12 -0.11 0.00
H -1.81 -2.29 -1.06 -1.84 -2.26 -1.03 -0.38 -0.32 0.05 0.00
H -0.51 -1.71 -2.12 -0.54 -1.71 -2.09 -0.31 0.10 0.46 0.01

Sum of the work: 0.28 eV. Energy above the relaxed shape: 0.31 eV

phenyl azide ([N-]=[N+]=Nc1ccccc1):

14
positions, relaxed positions, forces, work
N -3.21 -1.27 -1.72 -3.28 -1.23 -1.73 -6.67 1.01 -3.79 0.27
N -2.30 -1.50 -1.19 -2.29 -1.43 -1.20 5.05 0.59 2.74 0.03
N -1.28 -1.68 -0.60 -1.25 -1.77 -0.64 1.49 -3.20 0.95 0.15
C -0.37 -0.73 -0.21 -0.40 -0.72 -0.21 -2.93 3.22 -1.39 0.06
C -0.72 0.67 -0.42 -0.70 0.63 -0.39 2.63 -4.27 1.49 0.13
C 0.17 1.54 0.08 0.19 1.59 0.08 -1.29 5.49 -1.07 0.12
C 1.30 1.19 0.67 1.37 1.22 0.71 4.91 0.39 2.60 0.23
C 1.62 -0.14 0.85 1.65 -0.13 0.89 1.61 0.42 1.03 0.05
C 0.76 -1.11 0.42 0.77 -1.10 0.43 1.44 -2.59 0.56 0.00
H -1.58 0.95 -0.83 -1.62 0.93 -0.88 -2.93 0.83 -1.54 0.09
H 0.00 2.67 -0.05 -0.04 2.64 -0.06 -0.01 -1.85 0.16 0.03
H 2.11 1.93 1.09 2.05 1.97 1.07 -2.03 -1.11 -1.05 0.05
H 2.56 -0.38 1.38 2.57 -0.43 1.38 -0.84 -0.03 -0.55 0.00
H 1.00 -2.19 0.56 0.98 -2.16 0.56 -0.42 1.09 -0.16 0.02

Sum of the work: 1.23 eV. Energy above the relaxed shape: 1.19 eV